# Reaction enthalpies from bond strengths (computed, gas phase, 298.15 K, bond dissociation enthalpies in kJ/mol, ±2 kJ/mol)

NC(=O)c1cnc([N+](=O)[O-])nc1 + F (hydrogen fluoride) -> NC(=O)c1cnc(F)nc1 + O=[NH+][O-]: ΔH -1 kJ/mol
  broken: C-N in NC(=O)c1cnc([N+](=O)[O-])nc1 266, F-H in F (hydrogen fluoride) 570
  formed: C-F in NC(=O)c1cnc(F)nc1 543, N-H in O=[NH+][O-] 294

C=CCCC(C=C)C=C + N (ammonia) -> C=CN + C=CCCCC=C: ΔH 22 kJ/mol
  broken: C-C in C=CCCC(C=C)C=C 359, N-H in N (ammonia) 449
  formed: C-N in C=CN 427, C-H in C=CCCCC=C 359

CC(=O)C(C)CC(=O)O + S (hydrogen sulfide) -> CC(=O)C(C)CS + O=CO (formic acid): ΔH 47 kJ/mol
  broken: C-C in CC(=O)C(C)CC(=O)O 399, S-H in S (hydrogen sulfide) 380
  formed: C-S in CC(=O)C(C)CS 320, C-H in O=CO (formic acid) 412

C#CCNc1cccc([N+](=O)[O-])c1 + Cl (hydrogen chloride) -> C#CCl (chloroacetylene) + CNc1cccc([N+](=O)[O-])c1: ΔH 66 kJ/mol
  broken: C-C in C#CCNc1cccc([N+](=O)[O-])c1 479, Cl-H in Cl (hydrogen chloride) 431
  formed: C-Cl in C#CCl (chloroacetylene) 459, C-H in CNc1cccc([N+](=O)[O-])c1 385